Calculated reaction enthalpies from bond strengths (gas phase, 298.15 K, bond dissociation enthalpies in kJ/mol, ±2 kJ/mol)

OCc1cnccc1O + OO (hydrogen peroxide) -> OCO + Oc1ccncc1O: ΔH -241.9 kJ/mol
  broken: C-C in OCc1cnccc1O 430.7, O-O in OO (hydrogen peroxide) 209.5
  formed: C-O in OCO 412.8, C-O in Oc1ccncc1O 469.3

C#CCCCC#N + C (methane) -> C#CCCCC + C#N (hydrogen cyanide): ΔH 43.6 kJ/mol
  broken: C-C in C#CCCCC#N 508.7, C-H in C (methane) 438.0
  formed: C-C in C#CCCCC 374.8, C-H in C#N (hydrogen cyanide) 528.3